# Acidities of O=C(O)Cc1cc(-c2ccco2)n[nH]1 (computed, isolated molecules, 298.15 K, ±2 kJ/mol)

ion formed: atom | deprotonation enthalpy (kJ/mol)
- O=C([O-])Cc1cc(-c2ccco2)n[nH]1: O | 1371.2
- O=C(O)Cc1cc(-c2ccco2)n[n-]1: N | 1379.0
- O=C(O)[CH-]c1cc(-c2ccco2)n[nH]1: C | 1420.0